Torsional profiles of C#C/C(C)=C/OC(F)(F)F, computed (gas phase, the rest relaxed at each angle, atoms numbered as in the SMILES, hydrogens last, ±0.4 kJ/mol):

C5-O6-C7-F8 angle (degrees)	energy (kJ/mol)
-165	1.8
-150	5.9
-135	9.6
-120	10.9
-105	9.3
-90	5.5
-75	1.7
-60	0.0
-45	1.8
-30	5.8
-15	9.5
0	10.9
15	9.5
30	5.8
45	1.8
60	0.0
75	1.7
90	5.5
105	9.3
120	10.9
135	9.6
150	5.9
165	1.8
180	0.0